**Bond strengths of SCSCC1CC1 (computed, gas phase, 298.15 K, from a machine-learned potential, ±1.8 kJ/mol)**

bond	radicals formed	bond dissociation enthalpy (kJ/mol)
C-S	[SH] + [CH2]SCC1CC1	285.0
C-S	[CH2]S + [S]CC1CC1	286.0
C-S	[S]CS + [CH2]C1CC1	303.6
C-C	[CH2]SCS + [CH]1CC1	388.9
S-H	[S]CSCC1CC1 + [H]	362.3
C-H	S[CH]SCC1CC1 + [H]	381.9
C-H	SCS[CH]C1CC1 + [H]	393.7
C-H	SCSC[C]1CC1 + [H]	448.5
C-H	SCSCC1[CH]C1 + [H]	455.9